Electron affinities of radicals (calculated, isolated molecules, 298.15 K, ±2 kJ/mol):

radical: anion, electron affinity (kJ/mol)
N#C[C]1CCCC1Cc1ccccc1: N#C[C-]1CCCC1Cc1ccccc1, 132.6